**Computed proton affinities (gas phase, 298.15 K, machine-learned potential, ±0.5 kcal/mol)**

NNC1CCC1O:

ion formed	atom	proton affinity (kcal/mol)
N[NH2+]C1CCC1O	N	223.3
[NH3+]NC1CCC1O	N	221.9

NNC1CCC2CCC21:

ion formed	atom	proton affinity (kcal/mol)
N[NH2+]C1CCC2CCC21	N	222.8
[NH3+]NC1CCC2CCC21	N	216.0

NNC1CCCC(F)C1:

ion formed	atom	proton affinity (kcal/mol)
N[NH2+]C1CCCC(F)C1	N	225.5
[NH3+]NC1CCCC(F)C1	N	219.1